Bond dissociation enthalpy by substituent (calculated, gas phase, 298.15 K, ±0.6 kcal/mol)

{"substituent": "H", "molecule": "CNC(=O)COS(=O)(=O)O", "product": "C[NH] + O=[C]COS(=O)(=O)O", "bond_dissociation_enthalpy_kcal_per_mol": 103.0}
{"substituent": "vinyl", "molecule": "C=CCNC(=O)COS(=O)(=O)O", "product": "C=CC[NH] + O=[C]COS(=O)(=O)O", "bond_dissociation_enthalpy_kcal_per_mol": 103.2}
{"substituent": "methylthio", "molecule": "CSCNC(=O)COS(=O)(=O)O", "product": "CSC[NH] + O=[C]COS(=O)(=O)O", "bond_dissociation_enthalpy_kcal_per_mol": 103.3}
{"substituent": "phenyl", "molecule": "O=C(COS(=O)(=O)O)NCc1ccccc1", "product": "O=[C]COS(=O)(=O)O + [NH]Cc1ccccc1", "bond_dissociation_enthalpy_kcal_per_mol": 103.8}
{"substituent": "acetoxy", "molecule": "CC(=O)OCNC(=O)COS(=O)(=O)O", "product": "CC(=O)OC[NH] + O=[C]COS(=O)(=O)O", "bond_dissociation_enthalpy_kcal_per_mol": 104.3}

{"substituent": "amino", "molecule": "NC(NC(=O)c1ccccc1)C1CC1", "product": "N[C](NC(=O)c1ccccc1)C1CC1 + [H]", "bond_dissociation_enthalpy_kcal_per_mol": 90.1}
{"substituent": "acetamido", "molecule": "CC(=O)NC(NC(=O)c1ccccc1)C1CC1", "product": "CC(=O)N[C](NC(=O)c1ccccc1)C1CC1 + [H]", "bond_dissociation_enthalpy_kcal_per_mol": 90.8}
{"substituent": "H", "molecule": "O=C(NCC1CC1)c1ccccc1", "product": "O=C(N[CH]C1CC1)c1ccccc1 + [H]", "bond_dissociation_enthalpy_kcal_per_mol": 91.8}
{"substituent": "dimethylamino", "molecule": "CN(C)C(NC(=O)c1ccccc1)C1CC1", "product": "CN(C)[C](NC(=O)c1ccccc1)C1CC1 + [H]", "bond_dissociation_enthalpy_kcal_per_mol": 92.4}
{"substituent": "aminomethyl", "molecule": "NCC(NC(=O)c1ccccc1)C1CC1", "product": "NC[C](NC(=O)c1ccccc1)C1CC1 + [H]", "bond_dissociation_enthalpy_kcal_per_mol": 94.1}

{"substituent": "acetoxy", "molecule": "CC(=O)OCNC(=O)c1cccc(S(C)(=O)=O)c1", "product": "CC(=O)OCNC(=O)c1c[c]cc(S(C)(=O)=O)c1 + [H]", "bond_dissociation_enthalpy_kcal_per_mol": 113.3}
{"substituent": "methyl", "molecule": "CCNC(=O)c1cccc(S(C)(=O)=O)c1", "product": "CCNC(=O)c1c[c]cc(S(C)(=O)=O)c1 + [H]", "bond_dissociation_enthalpy_kcal_per_mol": 113.3}
{"substituent": "carboxy", "molecule": "CS(=O)(=O)c1cccc(C(=O)NCC(=O)O)c1", "product": "CS(=O)(=O)c1c[c]cc(C(=O)NCC(=O)O)c1 + [H]", "bond_dissociation_enthalpy_kcal_per_mol": 113.4}
{"substituent": "fluoro", "molecule": "CS(=O)(=O)c1cccc(C(=O)NCF)c1", "product": "CS(=O)(=O)c1c[c]cc(C(=O)NCF)c1 + [H]", "bond_dissociation_enthalpy_kcal_per_mol": 113.5}
{"substituent": "cyano", "molecule": "CS(=O)(=O)c1cccc(C(=O)NCC#N)c1", "product": "CS(=O)(=O)c1c[c]cc(C(=O)NCC#N)c1 + [H]", "bond_dissociation_enthalpy_kcal_per_mol": 113.6}